Computed vibrations (gas phase, harmonic):

O[C@H](c1nccnc1Cc1nnc(F)[nH]1)C(F)F, C9H8F3N5O

Vibrational wavenumbers, cm⁻¹: 21, 48, 56, 63, 97, 98, 146, 173, 230, 235, 269, 303, 327, 387, 406, 445, 473, 485, 504, 507, 564, 575, 616, 629, 661, 694, 712, 749, 770, 802, 857, 883, 891, 942, 991, 1001, 1024, 1034, 1093, 1101, 1107, 1117, 1139, 1177, 1182, 1197, 1238, 1268, 1293, 1300, 1335, 1345, 1386, 1412, 1435, 1456, 1468, 1481, 1489, 1504, 1586, 1593, 1622, 1632, 3058, 3081, 3125, 3165, 3188, 3206, 3632, 3708
Zero-point energy: 5.008 eV
Entropy at 298.15 K (vibrations below 60 cm^-1 counted as 60): 520.8 J/(mol K)
Rotational constants (GHz): 0.787, 0.238, 0.207

C1C[C@@H]2CCN[C@H]2N1, C6H12N2

Vibrational wavenumbers, cm⁻¹: 98, 140, 228, 325, 391, 526, 602, 616, 680, 794, 817, 849, 882, 917, 922, 939, 984, 1001, 1028, 1048, 1104, 1154, 1160, 1184, 1197, 1224, 1240, 1267, 1281, 1301, 1310, 1334, 1347, 1375, 1394, 1415, 1436, 1464, 1500, 1504, 1518, 1532, 2920, 3014, 3041, 3053, 3055, 3068, 3081, 3104, 3118, 3124, 3487, 3559
Zero-point energy: 5.000 eV
Entropy at 298.15 K (vibrations below 60 cm^-1 counted as 60): 344.0 J/(mol K)
Rotational constants (GHz): 4.055, 1.887, 1.391

C1C[C@@H]2CCN[C@@H]2N1, C6H12N2

Vibrational wavenumbers, cm⁻¹: 100, 192, 286, 377, 453, 554, 578, 626, 718, 805, 810, 853, 880, 912, 925, 954, 966, 988, 1036, 1043, 1077, 1103, 1148, 1170, 1180, 1223, 1231, 1248, 1258, 1305, 1320, 1320, 1350, 1361, 1377, 1403, 1440, 1466, 1493, 1495, 1508, 1528, 2952, 3002, 3043, 3054, 3064, 3080, 3093, 3096, 3116, 3123, 3512, 3564
Zero-point energy: 5.006 eV
Entropy at 298.15 K (vibrations below 60 cm^-1 counted as 60): 337.2 J/(mol K)
Rotational constants (GHz): 3.632, 2.091, 1.598

c1nn[nH]c1C[C@H]1NCCc2cnnnc21, C9H11N7

Vibrational wavenumbers, cm⁻¹: 40, 46, 79, 101, 125, 185, 226, 280, 306, 340, 387, 401, 431, 468, 500, 577, 623, 642, 643, 687, 738, 741, 775, 809, 834, 856, 861, 892, 926, 959, 966, 991, 992, 1020, 1049, 1076, 1083, 1098, 1120, 1131, 1160, 1200, 1214, 1228, 1240, 1251, 1271, 1310, 1318, 1335, 1344, 1373, 1384, 1393, 1396, 1417, 1461, 1475, 1481, 1499, 1507, 1580, 1605, 1616, 3020, 3031, 3045, 3081, 3082, 3110, 3136, 3178, 3268, 3484, 3626
Zero-point energy: 5.835 eV
Entropy at 298.15 K (vibrations below 60 cm^-1 counted as 60): 464.8 J/(mol K)
Rotational constants (GHz): 0.794, 0.486, 0.381

N#CCCC(=N)OCc1ccncc1, C10H11N3O

Vibrational wavenumbers, cm⁻¹: 8, 21, 32, 57, 97, 161, 173, 230, 241, 354, 370, 374, 383, 437, 493, 547, 576, 619, 677, 691, 753, 804, 834, 838, 855, 863, 886, 934, 979, 1000, 1002, 1009, 1021, 1055, 1067, 1091, 1108, 1110, 1208, 1237, 1252, 1254, 1255, 1306, 1350, 1366, 1369, 1391, 1432, 1447, 1478, 1482, 1494, 1532, 1615, 1651, 1719, 2299, 3066, 3080, 3083, 3122, 3135, 3143, 3172, 3175, 3193, 3204, 3533
Zero-point energy: 5.442 eV
Entropy at 298.15 K (vibrations below 60 cm^-1 counted as 60): 476.8 J/(mol K)
Rotational constants (GHz): 1.973, 0.315, 0.304

CC(=O)NC/C(CC#N)=N/O, C6H9N3O2

Vibrational wavenumbers, cm⁻¹: 43, 53, 84, 94, 100, 139, 231, 239, 300, 348, 357, 373, 401, 464, 466, 492, 586, 623, 639, 689, 855, 867, 931, 960, 980, 998, 1064, 1067, 1123, 1221, 1260, 1289, 1304, 1350, 1378, 1406, 1425, 1461, 1469, 1480, 1495, 1549, 1714, 1745, 2297, 3052, 3077, 3077, 3130, 3140, 3144, 3168, 3644, 3844
Zero-point energy: 4.258 eV
Entropy at 298.15 K (vibrations below 60 cm^-1 counted as 60): 453.1 J/(mol K)
Rotational constants (GHz): 1.828, 0.774, 0.641